## Computed proton affinities (gas phase, 298.15 K, machine-learned potential, ±0.5 kcal/mol)

### CC(C)c1ccc2ccc(C(C)(C)C)nc2c1

ion formed: atom, proton affinity (kcal/mol)
- CC(C)c1ccc2ccc(C(C)(C)C)[nH+]c2c1: N, 237.4

### CC(=O)OC=CC(O)Br

- CC(=O)[OH+]C=CC(O)Br: O, 183.6
- CC(=O)OC=CC([OH2+])Br: O, 182.3

### O=C(O)CC(=O)[N+](=O)[O-]

- O=C(CC(O)=[OH+])[N+](=O)[O-]: O, 183.4
- O=C([OH2+])CC(=O)[N+](=O)[O-]: O, 161.6